# Geometry, calculated (gas phase, Å, at the energy minimum)

31
C13H13F3O2
C 1.46 -2.76 -2.18
H -3.54 3.44 1.20
C -2.72 4.16 1.10
F 0.80 -2.32 4.03
H -0.54 -1.84 -2.50
C 0.16 0.25 -0.18
C -0.47 2.40 -1.12
H -0.41 3.14 -1.91
O -1.91 3.86 -0.02
H 0.83 1.02 -2.07
C -0.65 0.53 0.92
C 1.19 -2.66 2.82
H 2.30 -0.75 -2.00
H 2.29 -3.08 -2.78
H -2.14 4.17 2.02
H 0.69 -1.40 -3.77
H -1.99 1.90 1.87
F 0.58 -3.80 2.49
F 2.50 -2.92 2.85
O 0.88 -1.66 1.98
C -1.37 1.73 1.01
C 0.51 -1.76 -2.77
H -3.13 5.15 0.92
H 1.82 -2.76 0.47
H -0.75 -0.18 1.72
C -1.27 2.67 -0.01
H 1.03 -3.53 -1.55
C 0.23 1.21 -1.20
C 1.46 -1.35 -1.68
C 0.93 -1.01 -0.32
C 1.24 -1.87 0.65

Structure: COc1ccc(/C(=C\OC(F)(F)F)C2CC2)cc1

23
C8H13NO
H 1.83 -0.17 1.45
H 1.32 1.26 0.56
H -0.93 -1.43 -1.38
C -1.20 0.32 -0.15
C 1.04 -0.70 -3.06
C -0.66 0.57 2.29
H -1.45 -0.02 -2.27
H 0.77 1.02 -1.95
C -0.81 -0.35 -1.46
C 1.58 -0.49 -0.66
H 0.04 0.27 3.08
C -0.28 -0.11 0.99
H -2.23 0.09 0.10
C 0.66 -0.05 -1.80
O -1.99 0.20 2.62
H -0.58 1.66 2.16
H -0.40 -1.19 1.14
N 1.35 -1.24 -4.04
H -2.23 0.63 3.44
H 2.62 -0.25 -0.91
H 1.52 -1.58 -0.56
C 1.18 0.17 0.65
H -1.13 1.41 -0.26

Structure: N#C[C@@H]1CC[C@@H](CO)CC1

37
C14H16N4O2S
O 0.71 1.57 -0.83
H -0.90 -0.08 -1.88
C -4.01 0.46 2.27
N -2.32 1.33 -0.40
N -1.57 3.21 0.97
C -2.10 -0.85 2.23
H 0.54 -0.78 -2.62
C 1.66 -1.91 -0.37
C 1.25 -3.25 -0.76
H 2.77 0.73 -1.90
H -4.93 2.45 2.80
H 1.96 -1.94 0.68
H 1.51 0.61 0.79
H -1.92 -1.92 2.36
O -3.51 -0.71 1.96
H -0.68 -1.84 -1.92
C 2.81 -1.34 -1.20
C -0.17 -0.88 -1.81
H 0.63 -5.33 -1.40
H -1.86 -0.30 3.14
N -0.40 -1.15 0.61
C -4.49 1.52 2.54
C 1.37 0.45 -0.28
C 0.92 -4.36 -1.11
H 3.77 -1.77 -0.91
H 3.56 0.53 -0.34
S -2.46 2.93 -0.39
N -1.16 2.07 1.44
C -1.58 1.04 0.65
C 2.74 0.18 -0.96
H 2.66 -1.57 -2.26
H 2.38 2.81 -0.88
H 0.79 3.59 -0.93
H 1.39 2.91 0.60
C 1.36 2.78 -0.49
C -1.27 -0.36 1.07
C 0.55 -0.84 -0.47

Structure: C#COC/C(=N/[C@]1(C)[C@@H](C#C)CC[C@H]1OC)c1nnsn1

37
C14H16N4O2S
H -0.82 4.42 1.22
H 1.12 1.69 1.55
S -1.84 0.97 -3.61
C 0.26 -1.75 -1.06
N -3.12 0.01 -3.19
C -0.01 -3.45 2.44
O 2.57 0.03 -0.87
C -1.73 0.17 0.12
H 0.88 1.20 -0.75
H -3.79 0.00 0.73
H 2.19 -1.89 0.75
H 1.73 -0.22 -2.76
C 1.81 0.91 1.22
C -2.92 0.61 0.94
H 2.81 1.34 1.18
N -3.05 -0.24 -1.92
H -2.65 0.57 2.00
H 3.49 -0.02 -2.67
C 2.54 0.31 -2.25
H 0.96 -0.17 2.91
C -1.54 3.67 1.03
H 2.66 -0.54 2.65
H -0.38 -2.56 -0.72
C 1.72 -0.32 2.15
H -0.54 -4.23 2.92
O -3.32 1.95 0.58
C 1.30 -1.47 1.23
C -1.95 0.34 -1.35
C -2.40 2.85 0.82
C 0.58 -2.55 1.89
N -1.17 1.06 -2.14
H 2.42 1.38 -2.43
C 0.49 -0.79 0.10
N -0.72 -0.28 0.73
H 1.22 -2.17 -1.36
H -0.19 -1.28 -1.93
C 1.41 0.44 -0.18

Structure: C#COC/C(=N/[C@@]1(C)[C@H](OC)CC[C@H]1C#C)c1nnsn1

47
C19H25BrFN
C -1.99 1.16 -0.04
H 1.79 0.20 -1.48
H -1.60 1.91 -2.76
F -0.19 -3.74 3.76
H 0.92 -4.00 1.59
H 0.62 2.62 -1.11
C -0.70 -0.94 1.37
C -1.62 0.00 -0.72
C -1.09 0.24 2.00
H -0.14 0.93 -2.86
N 2.73 1.16 0.17
H 2.93 3.17 0.77
H 1.69 4.02 -1.11
H -2.48 1.97 -0.56
C -1.21 0.93 -3.02
C 2.56 2.18 -1.94
C 2.08 -0.66 1.84
H 3.54 2.65 -1.99
C 0.05 -2.10 2.04
H -3.86 0.75 -2.20
H -2.01 2.16 1.85
C -0.87 -2.72 3.09
C 1.38 -1.61 2.69
H -1.47 -1.13 -2.50
C 0.43 -3.20 1.04
H -3.88 -0.99 -1.91
H -3.58 -0.37 -3.54
Br -0.80 0.63 3.84
H 1.36 2.45 1.14
H -0.45 -3.62 0.55
H 1.18 -1.14 3.66
H 1.99 -2.49 2.90
H -1.74 -3.17 2.61
C 2.67 0.82 -1.26
C 1.65 2.94 -0.98
C 2.15 2.50 0.40
H 2.16 2.10 -2.95
C -3.39 -0.20 -2.48
H 3.56 0.26 -1.55
C -1.89 -0.17 -2.20
H 1.12 -2.82 0.29
H -0.69 -1.89 -0.55
H -1.19 -2.00 3.84
C -0.99 -1.01 -0.00
C -1.73 1.27 1.32
H -1.40 0.77 -4.09
C 2.38 0.19 1.04

Structure: CC(C)c1ccc(Br)c([C@](C)(CF)CC#CN2CCCC2)c1

36
C15H17BrN2O
C 0.89 -1.97 1.96
C -1.85 0.50 -0.35
H 0.82 -0.37 -0.55
Br 0.72 1.07 2.98
C -1.04 1.13 0.76
C 1.94 -1.29 1.05
C 1.23 -0.08 0.42
H -0.54 2.03 0.40
C -3.81 -0.74 -1.05
H 2.75 3.55 -1.59
C -1.41 0.52 -1.67
C 0.03 0.20 1.34
H 2.79 -0.95 1.65
C 0.74 -3.40 1.70
H 4.12 2.46 -1.72
C -2.16 -0.09 -2.67
C 2.33 1.54 -1.06
H -0.94 -1.63 0.86
C -0.42 -1.20 1.72
N 2.08 1.05 0.18
H -1.81 -0.07 -3.69
C -3.36 -0.72 -2.36
N 0.62 -4.53 1.48
H -3.41 -0.15 0.98
H 3.60 3.04 -0.12
H 1.18 -1.86 3.01
H -4.74 -1.23 -0.80
H -1.71 1.42 1.57
H -1.10 -1.23 2.57
C 3.26 2.73 -1.10
H -0.48 1.00 -1.92
C -3.06 -0.14 -0.05
H -3.94 -1.20 -3.14
H 2.50 1.49 0.98
O 1.84 1.07 -2.07
H 2.33 -1.96 0.29

Structure: CC(=O)N[C@H]1C[C@H](C#N)C[C@]1(Br)Cc1ccccc1